**Geometry (computed, isolated molecules, Å, at the energy minimum)**

22
C9H8O5
C 2.080 0.508 -2.499
C 0.006 1.785 -2.111
C -1.464 1.305 -0.269
H 0.230 -3.061 2.817
H 1.200 -0.799 -0.260
C -1.152 2.057 -1.395
H -1.123 -0.916 3.968
O -0.132 -1.485 1.627
H -2.357 1.500 0.305
C 0.852 0.755 -1.702
O -1.966 -0.258 2.028
H 0.272 2.358 -2.987
C 0.544 -0.005 -0.578
O -0.384 -1.533 3.954
C -0.495 -2.258 2.788
H 3.586 -0.581 -2.601
C -0.617 0.275 0.138
H -1.505 -2.633 2.628
O 2.822 -0.509 -2.016
O 2.400 1.136 -3.475
H -1.809 2.854 -1.711
C -0.990 -0.496 1.350
SMILES: O=C(O)c1cccc(C(=O)OCO)c1

31
C12H15NO3
C -1.382 -2.094 1.015
O -2.133 -1.974 -1.591
H -1.767 -5.047 -1.544
H 2.862 4.040 -2.565
H 0.679 3.306 -1.550
H 2.418 1.568 -1.993
C -2.163 -3.027 -1.019
C -2.589 -4.337 -1.605
H 0.516 0.540 -1.014
O -1.806 -3.200 0.285
H -2.744 -2.578 2.584
C 0.057 -0.212 1.361
C 2.602 4.286 -1.534
C -1.963 -1.907 2.258
C 1.119 0.746 0.917
H 3.078 1.838 -0.380
H -3.418 -4.743 -1.031
C 2.168 1.873 -0.977
H 0.083 -1.457 -0.404
O 1.813 1.352 1.718
H -1.951 -0.721 4.042
C -1.512 -0.868 3.066
H 1.347 3.546 0.058
H -0.135 0.786 3.235
H 3.521 4.287 -0.949
C -0.504 -0.023 2.623
C -0.371 -1.265 0.556
H -2.882 -4.191 -2.638
N 1.253 0.891 -0.428
C 1.604 3.287 -0.969
H 2.198 5.296 -1.524
SMILES: CCCNC(=O)c1cccc(OC(C)=O)c1